Calculated conformers (isolated molecules, atoms numbered as in the SMILES, hydrogens last, machine-learned potential, ±0.1 kcal/mol)

C[S@](=O)C[C@H](C(=O)O)c1ccc(Cl)cc1:

conformer	shape	relative energy (kcal/mol)
1	C1-S2-C4-C5 166°; S2-C4-C5-C6 -176°; C4-C5-C6-O7 -23°; C5-C6-O8-H22 177°; C4-C5-C9-C10 -107°	0.00
2	C1-S2-C4-C5 96°; S2-C4-C5-C6 -69°; C4-C5-C6-O7 -93°; C5-C6-O8-H22 -12°; C4-C5-C9-C10 66°; hydrogen bond O8-H···O3 1.74 Å	0.93
3	C1-S2-C4-C5 115°; S2-C4-C5-C6 -67°; C4-C5-C6-O7 -30°; C5-C6-O8-H22 179°; C4-C5-C9-C10 -113°	1.08
4	C1-S2-C4-C5 165°; S2-C4-C5-C6 -101°; C4-C5-C6-O7 -120°; C5-C6-O8-H22 1°; C4-C5-C9-C10 66°; hydrogen bond O8-H···O3 1.70 Å	1.51

C[S@](=O)C[C@@H](C(=O)O)c1ccc(Cl)cc1:

conformer	shape	relative energy (kcal/mol)
1	C1-S2-C4-C5 176°; S2-C4-C5-C6 72°; C4-C5-C6-O7 28°; C5-C6-O8-H22 -177°; C4-C5-C9-C10 -66°	0.00
2	C1-S2-C4-C5 72°; S2-C4-C5-C6 98°; C4-C5-C6-O7 112°; C5-C6-O8-H22 0°; C4-C5-C9-C10 -59°; hydrogen bond O8-H···O3 1.73 Å	0.60
3	C1-S2-C4-C5 82°; S2-C4-C5-C6 73°; C4-C5-C6-O7 36°; C5-C6-O8-H22 -179°; C4-C5-C9-C10 -65°	1.08
4	C1-S2-C4-C5 171°; S2-C4-C5-C6 -89°; C4-C5-C6-O7 -137°; C5-C6-O8-H22 4°; C4-C5-C9-C10 -102°; hydrogen bond O8-H···O3 1.65 Å	1.17
5	C1-S2-C4-C5 86°; S2-C4-C5-C6 161°; C4-C5-C6-O7 -142°; C5-C6-O8-H22 178°; C4-C5-C9-C10 -62°	2.11

C[S@](=O)C[C@H](C(=O)O)c1ccc(N)cc1:

conformer	shape	relative energy (kcal/mol)
1	C1-S2-C4-C5 167°; S2-C4-C5-C6 -176°; C4-C5-C6-O7 -25°; C5-C6-O8-H22 177°; C4-C5-C9-C10 -107°	0.00
2	C1-S2-C4-C5 167°; S2-C4-C5-C6 -177°; C4-C5-C6-O7 -25°; C5-C6-O8-H22 177°; C4-C5-C9-C10 -109°	0.00
3	C1-S2-C4-C5 95°; S2-C4-C5-C6 -69°; C4-C5-C6-O7 -91°; C5-C6-O8-H22 -12°; C4-C5-C9-C10 65°; hydrogen bond O8-H···O3 1.76 Å	1.08
4	C1-S2-C4-C5 94°; S2-C4-C5-C6 -80°; C4-C5-C6-O7 -25°; C5-C6-O8-H22 176°; C4-C5-C9-C10 -115°	1.55
5	C1-S2-C4-C5 162°; S2-C4-C5-C6 -78°; C4-C5-C6-O7 -41°; C5-C6-O8-H22 179°; C4-C5-C9-C10 -112°	1.66